Computed geometry (isolated molecules, Å, at the energy minimum):

24
C10H7N5OS
C -0.87 0.11 1.89
C -0.61 -0.57 3.05
H -1.03 0.17 -3.80
N -2.33 -1.55 1.62
S -1.61 -1.93 3.08
C -0.55 -0.10 -2.87
N 0.64 -0.70 -0.50
C 0.63 3.69 0.88
N -0.26 1.31 1.52
C 0.07 0.47 -0.79
C -0.01 -1.37 -2.69
C 1.70 -3.97 -1.00
C 1.20 -2.89 -1.19
H 0.10 -0.32 3.82
O 0.59 2.64 -0.10
H 2.14 -4.92 -0.81
N -1.85 -0.47 1.12
H -0.05 -2.12 -3.46
H -0.37 3.88 1.26
H 1.03 4.55 0.36
H 1.28 3.40 1.70
N -0.51 0.84 -1.93
C 0.09 1.48 0.32
C 0.60 -1.62 -1.46

Structure: C#Cc1ccnc(/C(=N\c2csnn2)OC)n1

30
C12H16FN
C -3.46 -1.62 2.61
N 1.12 1.50 -0.76
H 3.13 -1.90 -1.71
C -2.39 -0.89 3.10
C -2.92 -1.01 0.37
H -4.60 -2.26 0.92
C 2.65 -1.13 -1.11
H 3.02 2.32 -0.89
C 0.63 1.84 -2.07
H -2.21 -0.84 4.16
C -3.75 -1.68 1.26
H -1.41 0.58 -1.14
H 0.46 0.96 -2.70
H 1.35 2.50 -2.56
H 4.26 0.28 -1.32
F -4.26 -2.27 3.48
H 2.84 -1.37 -0.06
C -1.58 -0.21 2.19
C -0.97 0.41 -0.17
H -0.77 0.39 2.58
C -1.82 -0.27 0.81
C 3.18 0.25 -1.46
H 3.00 0.46 -2.52
H 2.77 1.18 0.44
H 0.77 0.53 1.02
H -3.13 -1.06 -0.69
H -0.32 2.37 -1.97
H 1.57 -1.20 -1.27
C 2.56 1.36 -0.62
C 0.30 0.78 0.08

Structure: CCCN(C)/C=C/c1ccc(F)cc1

37
C8H15N7O4S3
H -0.61 -3.02 -1.12
H -0.70 -1.68 -3.88
H -4.16 2.76 -0.15
N 1.31 -2.59 -0.28
H 0.58 0.69 4.13
N -0.44 2.18 2.32
C 1.67 0.50 2.43
S -2.39 -1.33 -2.31
N 2.89 -0.78 -0.09
N -2.48 1.59 0.28
O 3.65 -1.15 0.78
C -2.72 0.12 -1.39
O 1.87 3.08 2.35
O 1.03 1.91 0.31
H -1.11 0.09 -0.05
H 2.73 0.46 2.16
H 1.19 -3.20 0.51
S 1.07 2.06 1.74
H -1.19 2.06 1.62
N 1.53 0.45 3.86
H -0.65 -0.02 -3.30
H 1.36 -1.36 -2.72
C 0.41 -2.79 -1.43
C 0.46 -1.42 -2.10
C 1.36 -1.21 0.04
C -0.72 -1.06 -2.98
H 2.16 1.10 4.29
C -3.76 1.02 -1.50
O 3.19 -0.15 -1.09
H 0.79 -3.58 -2.07
H -4.54 1.01 -2.24
S 0.82 -0.97 1.78
H 0.90 0.39 -1.12
H -0.54 2.99 2.90
C -3.57 1.91 -0.43
N 0.58 -0.55 -0.93
N -2.00 0.49 -0.31

Structure: N[C@@H](S[C@@]1([N+](=O)[O-])NC[C@@H](CSc2ccn[nH]2)N1)S(N)(=O)=O